Effects of one substituent (calculated, gas phase, 298.15 K, ±0.5 kcal/mol)

**Bond dissociation enthalpy**

substituent	molecule	product	bond dissociation enthalpy (kcal/mol)
amino	C=CCCCN	[CH2]CC=C + [CH2]N	82.2
methoxycarbonyl	C=CCCCC(=O)OC	[CH2]CC=C + [CH2]C(=O)OC	86.6
ethyl	C=CCCCCC	[CH2]CC=C + [CH2]CC	89.1
allyl	C=CCCCCC=C	[CH2]CC=C + [CH2]CC=C	89.4
benzyl	C=CCCCCc1ccccc1	[CH2]CC=C + [CH2]Cc1ccccc1	89.9
methylsulfinyl	C=CCCCS(C)=O	[CH2]CC=C + [CH2]S(C)=O	90.4
propargyl	C#CCCCCC=C	C#CC[CH2] + [CH2]CC=C	90.4
methylsulfonyl	C=CCCCS(C)(=O)=O	[CH2]CC=C + [CH2]S(C)(=O)=O	93.3

substituent	molecule	product	bond dissociation enthalpy (kcal/mol)
ethynyl	C#CCOC(=O)O	C#C[CH]OC(=O)O + [H]	88.0
phenyl	O=C(O)OCc1ccccc1	O=C(O)O[CH]c1ccccc1 + [H]	88.5
acetyl	CC(=O)COC(=O)O	CC(=O)[CH]OC(=O)O + [H]	92.3
hydroxy	O=C(O)OCO	O=C(O)O[CH]O + [H]	98.6
ethyl	CCCOC(=O)O	CC[CH]OC(=O)O + [H]	98.8
carboxymethyl	O=C(O)CCOC(=O)O	O=C(O)C[CH]OC(=O)O + [H]	99.4
difluoromethyl	O=C(O)OCC(F)F	O=C(O)O[CH]C(F)F + [H]	100.3
cyanomethyl	N#CCCOC(=O)O	N#CC[CH]OC(=O)O + [H]	100.4

**Deprotonation enthalpy**

substituent	molecule	product	deprotonation enthalpy (kcal/mol)
mercapto	CN(CCO)C(=O)CS	CN(CCO)C(=O)[CH-]S	356.5
acetamido	CC(=O)NCC(=O)N(C)CCO	CC(=O)N[CH-]C(=O)N(C)CCO	360.4
allyl	C=CCCC(=O)N(C)CCO	C=CC[CH-]C(=O)N(C)CCO	361.2
tert-butyl	CN(CCO)C(=O)CC(C)(C)C	CN(CCO)C(=O)[CH-]C(C)(C)C	362.0
hydroxy	CN(CCO)C(=O)CO	CN(CCO)C(=O)[CH-]O	362.3
cyclopropyl	CN(CCO)C(=O)CC1CC1	CN(CCO)C(=O)[CH-]C1CC1	362.4
amino	CN(CCO)C(=O)CN	CN(CCO)C(=O)[CH-]N	363.5
methyl	CCC(=O)N(C)CCO	C[CH-]C(=O)N(C)CCO	366.4